## Bond dissociation enthalpies of NC(=O)C1Cc2cccc(CO)c2C1, computed (isolated molecules, 298.15 K, from a machine-learned potential, ±0.03 eV)

bond: radicals formed; bond dissociation enthalpy (eV)
C-O: [CH2]c1cccc2c1CC(C(N)=O)C2 + hydroxyl radical ([OH]); 3.531
C-H: NC(=O)C1Cc2cccc([CH]O)c2C1 + hydrogen atom ([H]); 3.604
C-C: N[C]=O + OCc1cccc2c1C[CH]C2; 3.661
C-H: NC(=O)C1[CH]c2c(CO)cccc2C1 + hydrogen atom ([H]); 3.781
C-H: NC(=O)C1[CH]c2cccc(CO)c2C1 + hydrogen atom ([H]); 3.806
C-H: NC(=O)[C]1Cc2cccc(CO)c2C1 + hydrogen atom ([H]); 3.896
C-N: amino radical ([NH2]) + O=[C]C1Cc2cccc(CO)c2C1; 4.279
C-C: NC(=O)C1Cc2[c]cccc2C1 + [CH2]O; 4.325
O-H: NC(=O)C1Cc2cccc(C[O])c2C1 + hydrogen atom ([H]); 4.585
N-H: [NH]C(=O)C1Cc2cccc(CO)c2C1 + hydrogen atom ([H]); 4.873
C-H: NC(=O)C1Cc2cc[c]c(CO)c2C1 + hydrogen atom ([H]); 4.887
C-H: NC(=O)C1Cc2c[c]cc(CO)c2C1 + hydrogen atom ([H]); 4.887
C-H: NC(=O)C1Cc2[c]ccc(CO)c2C1 + hydrogen atom ([H]); 4.889